Electron affinities of radicals (computed, gas phase, 298.15 K, ±0.5 kcal/mol)

radical	anion	electron affinity (kcal/mol)
[C]#CCC(C#C)N=O	[C-]#CCC(C#C)N=O	75.1
[C]#CC(CC#C)N=O	[C-]#CC(CC#C)N=O	82.8